## Computed conformers of C=C(C)c1cccc(-c2ccccc2)c1 (gas phase, atoms numbered as in the SMILES, hydrogens last, ±0.1 kcal/mol)

conformer: shape, energy above the lowest (kcal/mol)
1: C1-C2-C4-C5 -32°; C7-C8-C9-C10 -39°, 0.00
2: C1-C2-C4-C5 -150°; C7-C8-C9-C10 -38°, 0.01